# Computed conformers (isolated molecules, atoms numbered as in the SMILES, hydrogens last, machine-learned potential, ±0.1 kcal/mol)

## O=C[C@@H]1CCCC[C@H]1CCC[C@H]1CCc2c[nH]nc21

| conformer | shape | ΔE (kcal/mol) |
| --- | --- | --- |
| 1 | O1-C2-C3-C4 102°; C7-C8-C9-C10 -62°; C8-C9-C10-C11 -56°; C9-C10-C11-C12 -55°; C10-C11-C12-C13 -174°; C2 on C3 equatorial; C9 on C8 equatorial | 0.00 |
| 2 | O1-C2-C3-C4 -107°; C7-C8-C9-C10 -56°; C8-C9-C10-C11 -60°; C9-C10-C11-C12 177°; C10-C11-C12-C13 179°; C2 on C3 equatorial; C9 on C8 equatorial | 0.05 |
| 3 | O1-C2-C3-C4 -11°; C7-C8-C9-C10 -175°; C8-C9-C10-C11 -97°; C9-C10-C11-C12 153°; C10-C11-C12-C13 -178°; C2 on C3 axial; C9 on C8 axial | 1.23 |
| 4 | O1-C2-C3-C4 -8°; C7-C8-C9-C10 -57°; C8-C9-C10-C11 -54°; C9-C10-C11-C12 -56°; C10-C11-C12-C13 -173°; C2 on C3 axial; C9 on C8 axial | 1.50 |
| 5 | O1-C2-C3-C4 -104°; C7-C8-C9-C10 -163°; C8-C9-C10-C11 55°; C9-C10-C11-C12 54°; C10-C11-C12-C13 70°; C2 on C3 equatorial; C9 on C8 equatorial | 2.18 |

## O=C[C@@H]1CCCC[C@@H]1/N=C/c1ccnc(OCOC(F)(F)F)c1

| conformer | shape | ΔE (kcal/mol) |
| --- | --- | --- |
| 1 | O1-C2-C3-C4 145°; C7-C8-N9-C10 128°; N9-C10-C11-C12 -171°; N14-C15-O16-C17 8°; C15-O16-C17-O18 77°; C2 on C3 equatorial; N9 on C8 axial | 0.00 |
| 2 | O1-C2-C3-C4 -9°; C7-C8-N9-C10 120°; N9-C10-C11-C12 3°; N14-C15-O16-C17 6°; C15-O16-C17-O18 78°; C2 on C3 axial; N9 on C8 equatorial | 0.62 |
| 3 | O1-C2-C3-C4 -6°; C7-C8-N9-C10 117°; N9-C10-C11-C12 -2°; N14-C15-O16-C17 1°; C15-O16-C17-O18 180°; C2 on C3 equatorial; N9 on C8 axial | 1.59 |
| 4 | O1-C2-C3-C4 -11°; C7-C8-N9-C10 116°; N9-C10-C11-C12 1°; N14-C15-O16-C17 -2°; C15-O16-C17-O18 179°; C2 on C3 axial; N9 on C8 equatorial | 1.75 |
| 5 | O1-C2-C3-C4 -10°; C7-C8-N9-C10 114°; N9-C10-C11-C12 179°; N14-C15-O16-C17 9°; C15-O16-C17-O18 78°; C2 on C3 axial; N9 on C8 equatorial | 2.15 |

## O=C[C@@H]1CCCC[C@@H]1/N=C\c1ccnc(OCOC(F)(F)F)c1

| conformer | shape | ΔE (kcal/mol) |
| --- | --- | --- |
| 1 | O1-C2-C3-C4 141°; C7-C8-N9-C10 115°; N9-C10-C11-C12 118°; N14-C15-O16-C17 -2°; C15-O16-C17-O18 179°; C2 on C3 equatorial; N9 on C8 axial | 0.00 |
| 2 | O1-C2-C3-C4 142°; C7-C8-N9-C10 116°; N9-C10-C11-C12 -55°; N14-C15-O16-C17 8°; C15-O16-C17-O18 80°; C2 on C3 equatorial; N9 on C8 axial | 0.34 |
| 3 | O1-C2-C3-C4 -9°; C7-C8-N9-C10 111°; N9-C10-C11-C12 134°; N14-C15-O16-C17 11°; C15-O16-C17-O18 78°; C2 on C3 equatorial; N9 on C8 axial | 0.90 |
| 4 | O1-C2-C3-C4 145°; C7-C8-N9-C10 101°; N9-C10-C11-C12 63°; N14-C15-O16-C17 -169°; C15-O16-C17-O18 -73°; C2 on C3 equatorial; N9 on C8 axial | 2.43 |
| 5 | O1-C2-C3-C4 7°; C7-C8-N9-C10 131°; N9-C10-C11-C12 115°; N14-C15-O16-C17 8°; C15-O16-C17-O18 78° | 6.47 |

## O=C[C@@H]1CCCC[C@H]1/N=C/c1ccnc(OCOC(F)(F)F)c1

| conformer | shape | ΔE (kcal/mol) |
| --- | --- | --- |
| 1 | O1-C2-C3-C4 106°; C7-C8-N9-C10 -120°; N9-C10-C11-C12 0°; N14-C15-O16-C17 -2°; C15-O16-C17-O18 179°; C2 on C3 equatorial; N9 on C8 equatorial | 0.00 |
| 2 | O1-C2-C3-C4 -99°; C7-C8-N9-C10 -116°; N9-C10-C11-C12 -177°; N14-C15-O16-C17 -10°; C15-O16-C17-O18 -75°; C2 on C3 equatorial; N9 on C8 equatorial | 0.86 |
| 3 | O1-C2-C3-C4 8°; C7-C8-N9-C10 -108°; N9-C10-C11-C12 1°; N14-C15-O16-C17 0°; C15-O16-C17-O18 -177°; C2 on C3 equatorial; N9 on C8 equatorial | 1.01 |
| 4 | O1-C2-C3-C4 -100°; C7-C8-N9-C10 -114°; N9-C10-C11-C12 4°; N14-C15-O16-C17 11°; C15-O16-C17-O18 103°; C2 on C3 equatorial; N9 on C8 equatorial | 1.07 |
| 5 | O1-C2-C3-C4 9°; C7-C8-N9-C10 -109°; N9-C10-C11-C12 -179°; N14-C15-O16-C17 0°; C15-O16-C17-O18 179°; C2 on C3 equatorial; N9 on C8 equatorial | 1.43 |

## O=C[C@@H]1CCCC[C@H]1/N=C\c1ccnc(OCOC(F)(F)F)c1

| conformer | shape | ΔE (kcal/mol) |
| --- | --- | --- |
| 1 | O1-C2-C3-C4 3°; C7-C8-N9-C10 -108°; N9-C10-C11-C12 46°; N14-C15-O16-C17 -7°; C15-O16-C17-O18 -79°; C2 on C3 equatorial; N9 on C8 equatorial | 0.00 |
| 2 | O1-C2-C3-C4 -7°; C7-C8-N9-C10 -122°; N9-C10-C11-C12 -90°; N14-C15-O16-C17 -9°; C15-O16-C17-O18 -76°; C2 on C3 axial; N9 on C8 axial | 0.90 |
| 3 | O1-C2-C3-C4 130°; C7-C8-N9-C10 -102°; N9-C10-C11-C12 -78°; N14-C15-O16-C17 1°; C15-O16-C17-O18 -179°; C2 on C3 axial; N9 on C8 axial | 1.43 |
| 4 | O1-C2-C3-C4 -118°; C7-C8-N9-C10 -110°; N9-C10-C11-C12 -133°; N14-C15-O16-C17 11°; C15-O16-C17-O18 75°; C2 on C3 axial; N9 on C8 axial | 2.31 |
| 5 | O1-C2-C3-C4 136°; C7-C8-N9-C10 -127°; N9-C10-C11-C12 -46°; N14-C15-O16-C17 0°; C15-O16-C17-O18 -180°; C2 on C3 axial; N9 on C8 axial | 2.47 |

## O=C[C@@H]1CCCC[C@@H]1S(=O)(=O)Nc1ccccc1

| conformer | shape | ΔE (kcal/mol) |
| --- | --- | --- |
| 1 | O1-C2-C3-C4 -120°; C7-C8-S9-O10 74°; C8-S9-N12-C13 -56°; S9-N12-C13-C14 135°; C2 on C3 axial; S9 on C8 equatorial | 0.00 |
| 2 | O1-C2-C3-C4 -120°; C7-C8-S9-O10 -58°; C8-S9-N12-C13 -58°; S9-N12-C13-C14 135°; C2 on C3 axial; S9 on C8 equatorial | 0.02 |
| 3 | O1-C2-C3-C4 -7°; C7-C8-S9-O10 -43°; C8-S9-N12-C13 53°; S9-N12-C13-C14 -125°; C2 on C3 axial; S9 on C8 equatorial | 0.49 |
| 4 | O1-C2-C3-C4 -13°; C7-C8-S9-O10 -179°; C8-S9-N12-C13 52°; S9-N12-C13-C14 -130°; C2 on C3 equatorial; S9 on C8 axial | 1.94 |
| 5 | O1-C2-C3-C4 127°; C7-C8-S9-O10 77°; C8-S9-N12-C13 165°; S9-N12-C13-C14 116°; C2 on C3 axial; S9 on C8 equatorial; hydrogen bond N12-H···O1 1.99 Å | 2.08 |